Bond dissociation enthalpies (computed, isolated molecules, 298.15 K, some bonds left out, ±0.4 kcal/mol):

CCCC(=O)B(O)O:

bond: radicals formed | bond dissociation enthalpy (kcal/mol)
B-O: CCCC(=O)[B]O + hydroxyl radical, [OH] | 151.9
O-H: CCCC(=O)B([O])O + hydrogen atom, [H] | 107.3
C-H: [CH2]CCC(=O)B(O)O + hydrogen atom, [H] | 101.8
C-H: C[CH]CC(=O)B(O)O + hydrogen atom, [H] | 97.4
C-B: CCC[C]=O + O[B]O | 91.2
C-H: CC[CH]C(=O)B(O)O + hydrogen atom, [H] | 88.5
C-C: methyl radical, [CH3] + [CH2]CC(=O)B(O)O | 88.5
C-C: ethyl radical, [CH2]C + [CH2]C(=O)B(O)O | 80.4
C-C: [CH2]CC + O=[C]B(O)O | 79.2

OCCC1CCCOC1:

O-H: [O]CCC1CCCOC1 + hydrogen atom, [H] | 104.8
C-H: OCCC1C[CH]COC1 + hydrogen atom, [H] | 100.3
C-H: OC[CH]C1CCCOC1 + hydrogen atom, [H] | 99.4
C-H: OCC[C]1CCCOC1 + hydrogen atom, [H] | 98.1
C-H: OCCC1[CH]CCOC1 + hydrogen atom, [H] | 98.0
C-H: OCCC1[CH]OCCC1 + hydrogen atom, [H] | 96.4
C-H: OCCC1CC[CH]OC1 + hydrogen atom, [H] | 96.1
C-H: O[CH]CC1CCCOC1 + hydrogen atom, [H] | 94.7
C-O: hydroxyl radical, [OH] + [CH2]CC1CCCOC1 | 93.5
C-C: [CH2]CO + [CH]1CCCOC1 | 89.6
C-C: [CH2]O + [CH2]C1CCCOC1 | 85.9

COCO[N+](=O)[O-]:

C-H: [CH2]OCO[N+](=O)[O-] + hydrogen atom, [H] | 98.2
C-O: methoxy radical, C[O] + [CH2]O[N+](=O)[O-] | 90.1
C-O: methyl radical, [CH3] + [O]CO[N+](=O)[O-] | 84.3
C-O: [CH2]OC + [O][N+](=O)[O-] | 83.8
N-O: COC[O] + O=[N+][O-] | 38.6

CCOC(=O)NCSC:

N-H: CCOC(=O)[N]CSC + hydrogen atom, [H] | 108.1
C-H: [CH2]COC(=O)NCSC + hydrogen atom, [H] | 103.0
C-N: CCO[C]=O + CSC[NH] | 101.7
C-O: CC[O] + CSCN[C]=O | 99.8
C-H: C[CH]OC(=O)NCSC + hydrogen atom, [H] | 97.9
C-H: [CH2]SCNC(=O)OCC + hydrogen atom, [H] | 94.5
C-H: CCOC(=O)N[CH]SC + hydrogen atom, [H] | 92.2
C-C: methyl radical, [CH3] + [CH2]OC(=O)NCSC | 90.3
C-O: ethyl radical, [CH2]C + CSCNC([O])=O | 90.1
C-N: CCOC([NH])=O + [CH2]SC | 89.4
C-S: CCOC(=O)NC[S] + methyl radical, [CH3] | 75.1
C-S: [CH2]NC(=O)OCC + C[S] | 67.9

CC1COC(C)C1:

C-H: [CH2]C1CC(C)CO1 + hydrogen atom, [H] | 102.5
C-H: [CH2]C1COC(C)C1 + hydrogen atom, [H] | 101.3
C-H: CC1[CH]C(C)OC1 + hydrogen atom, [H] | 98.5
C-H: C[C]1COC(C)C1 + hydrogen atom, [H] | 96.1
C-H: CC1[CH]OC(C)C1 + hydrogen atom, [H] | 93.2
C-H: C[C]1CC(C)CO1 + hydrogen atom, [H] | 92.5
C-C: methyl radical, [CH3] + CC1C[CH]CO1 | 87.5
C-C: CC1C[CH]OC1 + methyl radical, [CH3] | 85.9

O=C=C(F)CCCl:

C-F: O=C=[C]CCCl + fluorine atom, [F] | 100.2
C-H: O=C=C(F)C[CH]Cl + hydrogen atom, [H] | 98.2
C-C: O=C=[C]F + [CH2]CCl | 92.6
C-Cl: [CH2]CC(F)=C=O + chlorine atom, [Cl] | 84.9
C-H: O=C=C(F)[CH]CCl + hydrogen atom, [H] | 78.8
C-C: [CH2]C(F)=C=O + [CH2]Cl | 65.7